**Conformers (calculated, isolated molecules, atoms numbered as in the SMILES, hydrogens last, ±0.4 kJ/mol)**

CC(C)(C)c1ccnc(CCO)n1

conformer	shape	relative energy (kJ/mol)
1	C1-C2-C5-C6 1°; N8-C9-C10-C11 -150°; C9-C10-C11-O12 -69°; C10-C11-O12-H29 55°; hydrogen bond O12-H···N13 2.03 Å	0.0
2	C1-C2-C5-C6 0°; N8-C9-C10-C11 -25°; C9-C10-C11-O12 68°; C10-C11-O12-H29 -59°; hydrogen bond O12-H···N8 2.06 Å	0.2
3	C1-C2-C5-C6 177°; N8-C9-C10-C11 150°; C9-C10-C11-O12 70°; C10-C11-O12-H29 -56°; hydrogen bond O12-H···N13 2.03 Å	2.8
4	C1-C2-C5-C6 179°; N8-C9-C10-C11 -23°; C9-C10-C11-O12 68°; C10-C11-O12-H29 -60°; hydrogen bond O12-H···N8 2.08 Å	4.0
5	C1-C2-C5-C6 32°; N8-C9-C10-C11 -126°; C9-C10-C11-O12 -69°; C10-C11-O12-H29 44°; hydrogen bond O12-H···N13 2.01 Å	4.2

O=C(O)CS

conformer	shape	relative energy (kJ/mol)
1	O1-C2-O3-H6 1°; O1-C2-C4-S5 27°; C2-C4-S5-H9 -38°	0.0
2	O1-C2-O3-H6 2°; O1-C2-C4-S5 -107°; C2-C4-S5-H9 -68°	0.1
3	O1-C2-O3-H6 0°; O1-C2-C4-S5 1°; C2-C4-S5-H9 -180°	4.4
4	O1-C2-O3-H6 177°; O1-C2-C4-S5 -160°; C2-C4-S5-H9 70°	7.0
5	O1-C2-O3-H6 1°; O1-C2-C4-S5 -134°; C2-C4-S5-H9 160°	8.0

9
O=C(O)CS conformer 1, 0.0 kJ/mol
O -1.00 1.26 -0.15
C -0.25 0.39 -0.52
O 0.05 0.18 -1.81
C 0.50 -0.57 0.37
S -0.30 -0.85 1.96
H -0.41 0.86 -2.32
H 0.61 -1.53 -0.14
H 1.50 -0.15 0.50
H -0.70 0.41 2.11

9
O=C(O)CS conformer 2, 0.1 kJ/mol
O -0.75 0.96 1.55
C -0.56 0.31 0.56
O -1.43 0.25 -0.46
C 0.66 -0.53 0.30
S 1.74 0.23 -0.94
H -2.16 0.83 -0.23
H 1.24 -0.59 1.21
H 0.37 -1.53 -0.02
H 0.89 0.08 -1.97

9
O=C(O)CS conformer 3, 4.4 kJ/mol
O -1.38 -0.58 -1.08
C -0.89 -0.03 -0.13
O -1.61 0.60 0.82
C 0.58 0.07 0.17
S 1.51 -0.77 -1.14
H -2.54 0.50 0.57
H 0.76 -0.39 1.14
H 0.85 1.12 0.24
H 2.71 -0.52 -0.59

9
O=C(O)CS conformer 4, 7.0 kJ/mol
O -1.32 0.43 1.64
C -0.71 0.49 0.61
O -0.54 1.64 -0.05
C -0.11 -0.76 -0.02
S 1.22 -0.50 -1.22
H 0.03 1.47 -0.82
H -0.91 -1.25 -0.58
H 0.20 -1.43 0.77
H 2.14 -0.09 -0.34

CC(=O)NCNCS(C)(=O)=O

conformer	shape	relative energy (kJ/mol)
1	C1-C2-N4-C5 170°; C2-N4-C5-N6 -59°; N4-C5-N6-C7 -76°; C5-N6-C7-S8 74°; N6-C7-S8-C9 54°; hydrogen bond N4-H···O11 2.24 Å	0.0
2	C1-C2-N4-C5 -175°; C2-N4-C5-N6 64°; N4-C5-N6-C7 41°; C5-N6-C7-S8 70°; N6-C7-S8-C9 56°	2.3
3	C1-C2-N4-C5 180°; C2-N4-C5-N6 -100°; N4-C5-N6-C7 79°; C5-N6-C7-S8 75°; N6-C7-S8-C9 -107°	7.5
4	C1-C2-N4-C5 177°; C2-N4-C5-N6 -69°; N4-C5-N6-C7 -178°; C5-N6-C7-S8 -60°; N6-C7-S8-C9 -49°	10.3
5	C1-C2-N4-C5 -177°; C2-N4-C5-N6 96°; N4-C5-N6-C7 -79°; C5-N6-C7-S8 179°; N6-C7-S8-C9 -67°	14.6

CO[C@H]1CC[C@]1(NO)C(=O)O

conformer	shape	relative energy (kJ/mol)
1	C1-O2-C3-C4 71°; C5-C6-N7-O8 170°; C6-N7-O8-H21 -78°; C5-C6-C9-O10 -24°; C6-C9-O11-H22 4°; hydrogen bond O8-H···O2 1.99 Å; hydrogen bond O11-H···O8 1.73 Å	0.0
2	C1-O2-C3-C4 73°; C5-C6-N7-O8 175°; C6-N7-O8-H21 -84°; C5-C6-C9-O10 -92°; C6-C9-O11-H22 -179°; hydrogen bond O8-H···O2 2.11 Å	1.0
3	C1-O2-C3-C4 168°; C5-C6-N7-O8 171°; C6-N7-O8-H21 -103°; C5-C6-C9-O10 89°; C6-C9-O11-H22 177°	1.3
4	C1-O2-C3-C4 70°; C5-C6-N7-O8 174°; C6-N7-O8-H21 -85°; C5-C6-C9-O10 83°; C6-C9-O11-H22 178°; hydrogen bond O8-H···O2 2.10 Å	3.6
5	C1-O2-C3-C4 72°; C5-C6-N7-O8 -84°; C6-N7-O8-H21 122°; C5-C6-C9-O10 -13°; C6-C9-O11-H22 178°	6.7

CN(C)N1CCO[C@H](C#N)C1

conformer	shape	relative energy (kJ/mol)
1	C1-N2-N4-C5 152°; N2 on N4 equatorial; C9 on C8 axial	0.0
2	C1-N2-N4-C5 82°; N2 on N4 equatorial; C9 on C8 equatorial	1.8
3	C1-N2-N4-C5 -83°; N2 on N4 equatorial; C9 on C8 equatorial	1.8
4	C1-N2-N4-C5 164°; N2 on N4 equatorial; C9 on C8 axial	15.2
5	C1-N2-N4-C5 -177°; N2 on N4 equatorial; C9 on C8 equatorial	17.7

CN(CS)C(=O)CBr

conformer	shape	relative energy (kJ/mol)
1	C1-N2-C3-S4 -80°; N2-C3-S4-H14 -72°; C1-N2-C5-O6 164°; N2-C5-C7-Br8 81°	0.0
2	C1-N2-C3-S4 -81°; N2-C3-S4-H14 -73°; C1-N2-C5-O6 164°; N2-C5-C7-Br8 -68°	0.4
3	C1-N2-C3-S4 -63°; N2-C3-S4-H14 -73°; C1-N2-C5-O6 -2°; N2-C5-C7-Br8 -79°	5.3
4	C1-N2-C3-S4 -73°; N2-C3-S4-H14 81°; C1-N2-C5-O6 168°; N2-C5-C7-Br8 -73°	6.9
5	C1-N2-C3-S4 84°; N2-C3-S4-H14 -173°; C1-N2-C5-O6 4°; N2-C5-C7-Br8 -79°	10.4

16
CN(CS)C(=O)CBr conformer 1, 0.0 kJ/mol
C 0.17 1.13 -1.05
N -0.33 0.40 0.10
C -0.28 1.10 1.36
S 1.36 1.08 2.15
C -0.43 -0.96 0.17
O -0.59 -1.54 1.24
C -0.38 -1.75 -1.11
Br 1.47 -1.99 -1.67
H 0.02 0.57 -1.97
H -0.36 2.07 -1.13
H 1.24 1.33 -0.95
H -1.00 0.66 2.04
H -0.52 2.14 1.19
H 1.30 -0.22 2.48
H -0.77 -2.74 -0.91
H -0.91 -1.29 -1.94

16
CN(CS)C(=O)CBr conformer 2, 0.4 kJ/mol
C 1.51 0.25 0.18
N 0.11 0.40 -0.16
C -0.48 1.69 0.12
S -0.98 1.90 1.86
C -0.75 -0.63 -0.35
O -1.96 -0.46 -0.36
C -0.19 -2.02 -0.56
Br 0.74 -2.16 -2.26
H 1.66 0.34 1.26
H 2.09 1.03 -0.32
H 1.89 -0.71 -0.16
H 0.26 2.46 -0.07
H -1.34 1.83 -0.51
H -2.04 1.08 1.76
H 0.51 -2.32 0.21
H -1.03 -2.70 -0.61

16
CN(CS)C(=O)CBr conformer 3, 5.3 kJ/mol
C -0.47 0.87 1.70
N -0.16 0.03 0.56
C 1.22 -0.32 0.38
S 2.35 1.08 0.07
C -1.15 -0.18 -0.36
O -2.28 0.27 -0.23
C -0.85 -1.07 -1.55
Br 0.17 -0.12 -2.91
H -0.12 1.89 1.54
H 0.04 0.47 2.58
H -1.54 0.87 1.86
H 1.59 -0.78 1.29
H 1.33 -1.04 -0.43
H 1.94 1.30 -1.18
H -0.28 -1.96 -1.31
H -1.79 -1.33 -2.01

16
CN(CS)C(=O)CBr conformer 4, 6.9 kJ/mol
C 0.19 -0.71 -1.14
N -0.28 0.21 -0.14
C -0.48 1.58 -0.55
S 1.06 2.52 -0.81
C -0.22 -0.02 1.21
O -0.42 0.85 2.04
C 0.12 -1.43 1.66
Br -1.38 -2.64 1.37
H 1.26 -0.59 -1.33
H -0.35 -0.53 -2.07
H -0.01 -1.74 -0.85
H -1.01 2.10 0.24
H -1.06 1.60 -1.47
H 1.32 2.05 -2.04
H 0.97 -1.86 1.15
H 0.28 -1.40 2.73